# Electron affinities of radicals (calculated, gas phase, 298.15 K, ±0.02 eV)

radical	anion	electron affinity (eV)
CC(C)(C)C(C)([NH])C#N	CC(C)(C)C(C)([NH-])C#N	1.723
CC(=O)OCC([NH])C#N	CC(=O)OCC([NH-])C#N	1.923
[CH2]C(=O)NCC(N)(C#N)N(C)C	[CH2-]C(=O)NCC(N)(C#N)N(C)C	2.100
[CH2]C(=O)OCC(N)C#N	[CH2-]C(=O)OCC(N)C#N	2.339
CC(=O)NCC([NH])(C#N)N(C)C	CC(=O)NCC([NH-])(C#N)N(C)C	2.505
[CH2]C(=O)OC(N)(C#N)CP(C)C	[CH2-]C(=O)OC(N)(C#N)CP(C)C	2.506
CC(=O)[N]CC(N)(C#N)N(C)C	CC(=O)[N-]CC(N)(C#N)N(C)C	3.265